Reaction thermochemistry (calculated, gas phase, 298.15 K, machine-learned potential, ±3 kJ/mol):

reaction: type; heat of reaction (kJ/mol); Gibbs energy of reaction (kJ/mol); log10 K
COC(=O)COC(C)=S + C (methane) = COC(C)=O (methyl acetate) + COC(C)=S: exchange of groups with methane; 5.0; -7.6; 1.3
COC(=O)COC(C)=S + ClCl (chlorine) = CC(=S)OCC(=O)OCCl + Cl (hydrogen chloride): chlorination of a saturated carbon; -113.7; -110.5; 19.4
COC(=O)COC(C)=S + O (water) = CC(=S)OCC(=O)O + CO (methanol): hydrolysis of the C(=O)-O bond; 22.3; 16.9; -3.0
COC(=O)COC(C)=S + ClCl (chlorine) = COC(=O)C(Cl)OC(C)=S + Cl (hydrogen chloride): chlorination of a saturated carbon; -105.3; -103.1; 18.1
COC(=S)CB(O)O + C (methane) = CB(O)O + COC(C)=S: exchange of groups with methane; 21.3; 7.2; -1.3
COC(=S)CB(O)O + C (methane) = CCB(O)O + COC=S: exchange of groups with methane; 57.3; 46.3; -8.1
COC(=S)CB(O)O + ClCl (chlorine) = COC(=S)C(Cl)B(O)O + Cl (hydrogen chloride): chlorination of a saturated carbon; -96.6; -93.2; 16.3
COC(=S)CB(O)O + ClCl (chlorine) = OB(O)CC(=S)OCCl + Cl (hydrogen chloride): chlorination of a saturated carbon; -112.2; -109.6; 19.2